Bond dissociation enthalpies of O=CCC(CCF)C1CO1, computed (gas phase, 298.15 K, ±2 kJ/mol)

bond: radicals formed | bond dissociation enthalpy (kJ/mol)
- C-F: [CH2]CC(CC=O)C1CO1 + fluorine atom, [F] | 473.5
- C-H: O=CCC(CCF)C1[CH]O1 + hydrogen atom, [H] | 436.0
- C-H: O=CCC(CCF)[C]1CO1 + hydrogen atom, [H] | 428.6
- C-H: O=CCC([CH]CF)C1CO1 + hydrogen atom, [H] | 420.4
- C-H: O=CCC(C[CH]F)C1CO1 + hydrogen atom, [H] | 415.2
- C-C: O=CC[CH]CCF + [CH]1CO1 | 399.2
- C-H: O=CC[C](CCF)C1CO1 + hydrogen atom, [H] | 397.4
- C-C: [CH2]C(CC=O)C1CO1 + [CH2]F | 385.8
- C-H: O=C[CH]C(CCF)C1CO1 + hydrogen atom, [H] | 380.8
- C-H: O=[C]CC(CCF)C1CO1 + hydrogen atom, [H] | 373.8
- C-C: O=CC[CH]C1CO1 + [CH2]CF | 364.9
- C-C: formyl radical, [CH]=O + [CH2]C(CCF)C1CO1 | 351.8
- C-C: [CH2]C=O + FCC[CH]C1CO1 | 335.0